Computed geometry of COC[C@H](N=O)OC, C4H9NO3 (gas phase, Å, at the energy minimum):

Rotational constants (GHz): 3.666, 1.192, 0.959

17
COC[C@H](N=O)OC
H 1.4652 1.3370 -0.0640
C 0.8251 0.4932 -0.3435
C -1.6289 -1.5059 1.4474
H -2.4307 -0.7867 1.2654
O 1.0259 -0.8101 2.6820
H -0.7894 0.8104 1.0238
H 1.3344 1.9906 -2.4100
H 1.4609 -0.3478 -0.6436
O -0.0566 0.8534 -1.3750
C -0.0005 0.0670 0.8482
H 1.1989 0.2935 -2.9244
O -0.4995 -1.1984 0.6454
C 0.6387 1.1601 -2.5625
H -0.1014 1.4442 -3.3037
H -1.3766 -1.5152 2.5072
H -1.9598 -2.4953 1.1494
N 0.8942 0.2098 2.0580